Effects of one substituent, calculated (isolated molecules, 298.15 K, ±0.02 eV)

Bond dissociation enthalpy:

| substituent | molecule | product | bond dissociation enthalpy (eV) |
| --- | --- | --- | --- |
| acetoxy | COC(=O)c1cc2cccc(OC(C)=O)c2[nH]1 | COC(=O)c1cc2cc[c]c(OC(C)=O)c2[nH]1 + [H] | 4.957 |
| acetamido | COC(=O)c1cc2cccc(NC(C)=O)c2[nH]1 | COC(=O)c1cc2cc[c]c(NC(C)=O)c2[nH]1 + [H] | 4.913 |
| methyl | COC(=O)c1cc2cccc(C)c2[nH]1 | COC(=O)c1cc2cc[c]c(C)c2[nH]1 + [H] | 4.899 |
| chloro | COC(=O)c1cc2cccc(Cl)c2[nH]1 | COC(=O)c1cc2cc[c]c(Cl)c2[nH]1 + [H] | 4.974 |
| methoxy | COC(=O)c1cc2cccc(OC)c2[nH]1 | COC(=O)c1cc2cc[c]c(OC)c2[nH]1 + [H] | 4.912 |
| trifluoromethyl | COC(=O)c1cc2cccc(C(F)(F)F)c2[nH]1 | COC(=O)c1cc2cc[c]c(C(F)(F)F)c2[nH]1 + [H] | 4.961 |
| carboxy | COC(=O)c1cc2cccc(C(=O)O)c2[nH]1 | COC(=O)c1cc2cc[c]c(C(=O)O)c2[nH]1 + [H] | 4.951 |
| cyano | COC(=O)c1cc2cccc(C#N)c2[nH]1 | COC(=O)c1cc2cc[c]c(C#N)c2[nH]1 + [H] | 4.977 |
| fluoro | COC(=O)c1cc2cccc(F)c2[nH]1 | COC(=O)c1cc2cc[c]c(F)c2[nH]1 + [H] | 5.006 |
| cyclopropyl | COC(=O)c1cc2cccc(C3CC3)c2[nH]1 | COC(=O)c1cc2cc[c]c(C3CC3)c2[nH]1 + [H] | 4.910 |
| methylsulfonyl | COC(=O)c1cc2cccc(S(C)(=O)=O)c2[nH]1 | COC(=O)c1cc2cc[c]c(S(C)(=O)=O)c2[nH]1 + [H] | 4.974 |
| vinyl | C=Cc1cccc2cc(C(=O)OC)[nH]c12 | C=Cc1[c]ccc2cc(C(=O)OC)[nH]c12 + [H] | 4.907 |
| nitro | COC(=O)c1cc2cccc([N+](=O)[O-])c2[nH]1 | COC(=O)c1cc2cc[c]c([N+](=O)[O-])c2[nH]1 + [H] | 5.020 |
| ethynyl | C#Cc1cccc2cc(C(=O)OC)[nH]c12 | C#Cc1[c]ccc2cc(C(=O)OC)[nH]c12 + [H] | 4.955 |
| tert-butyl | COC(=O)c1cc2cccc(C(C)(C)C)c2[nH]1 | COC(=O)c1cc2cc[c]c(C(C)(C)C)c2[nH]1 + [H] | 4.823 |
| bromo | COC(=O)c1cc2cccc(Br)c2[nH]1 | COC(=O)c1cc2cc[c]c(Br)c2[nH]1 + [H] | 4.954 |
| aminomethyl | COC(=O)c1cc2cccc(CN)c2[nH]1 | COC(=O)c1cc2cc[c]c(CN)c2[nH]1 + [H] | 4.895 |
| amino | COC(=O)c1cc2cccc(N)c2[nH]1 | COC(=O)c1cc2cc[c]c(N)c2[nH]1 + [H] | 4.924 |
| H | COC(=O)c1cc2ccccc2[nH]1 | COC(=O)c1cc2cc[c]cc2[nH]1 + [H] | 4.897 |
| dimethylamino | COC(=O)c1cc2cccc(N(C)C)c2[nH]1 | COC(=O)c1cc2cc[c]c(N(C)C)c2[nH]1 + [H] | 4.889 |
| hydroxy | COC(=O)c1cc2cccc(O)c2[nH]1 | COC(=O)c1cc2cc[c]c(O)c2[nH]1 + [H] | 4.936 |
| ethyl | CCc1cccc2cc(C(=O)OC)[nH]c12 | CCc1[c]ccc2cc(C(=O)OC)[nH]c12 + [H] | 4.894 |
| acetyl | COC(=O)c1cc2cccc(C(C)=O)c2[nH]1 | COC(=O)c1cc2cc[c]c(C(C)=O)c2[nH]1 + [H] | 4.869 |
| mercapto | COC(=O)c1cc2cccc(S)c2[nH]1 | COC(=O)c1cc2cc[c]c(S)c2[nH]1 + [H] | 4.938 |
| hydroxymethyl | COC(=O)c1cc2cccc(CO)c2[nH]1 | COC(=O)c1cc2cc[c]c(CO)c2[nH]1 + [H] | 4.902 |
| carbamoyl | COC(=O)c1cc2cccc(C(N)=O)c2[nH]1 | COC(=O)c1cc2cc[c]c(C(N)=O)c2[nH]1 + [H] | 4.817 |
| formyl | COC(=O)c1cc2cccc(C=O)c2[nH]1 | COC(=O)c1cc2cc[c]c(C=O)c2[nH]1 + [H] | 4.930 |
| methoxycarbonyl | COC(=O)c1cc2cccc(C(=O)OC)c2[nH]1 | COC(=O)c1cc2cc[c]c(C(=O)OC)c2[nH]1 + [H] | 4.944 |
| isopropyl | COC(=O)c1cc2cccc(C(C)C)c2[nH]1 | COC(=O)c1cc2cc[c]c(C(C)C)c2[nH]1 + [H] | 4.862 |
| methylthio | COC(=O)c1cc2cccc(SC)c2[nH]1 | COC(=O)c1cc2cc[c]c(SC)c2[nH]1 + [H] | 4.901 |

| substituent | molecule | product | bond dissociation enthalpy (eV) |
| --- | --- | --- | --- |
| cyclopropyl | CN(C)C=C=CC1CC1 | CN(C)[C]=C=CC1CC1 + [H] | 3.886 |
| 4-aminophenyl | CN(C)C=C=Cc1ccc(N)cc1 | CN(C)[C]=C=Cc1ccc(N)cc1 + [H] | 3.683 |
| 4-nitrophenyl | CN(C)C=C=Cc1ccc([N+](=O)[O-])cc1 | CN(C)[C]=C=Cc1ccc([N+](=O)[O-])cc1 + [H] | 3.619 |
| acetyl | CC(=O)C=C=CN(C)C | CC(=O)C=C=[C]N(C)C + [H] | 3.707 |
| H | C=C=CN(C)C | C=C=[C]N(C)C + [H] | 3.895 |
| difluoromethyl | CN(C)C=C=CC(F)F | CN(C)[C]=C=CC(F)F + [H] | 3.903 |

Proton affinity:

| substituent | molecule | product | proton affinity (eV) |
| --- | --- | --- | --- |
| aminomethyl | NCC1CC(=O)N(C(=O)O)C1 | NCC1CC(=[OH+])N(C(=O)O)C1 | 9.201 |
| vinyl | C=CC1CC(=O)N(C(=O)O)C1 | C=CC1CC(=[OH+])N(C(=O)O)C1 | 8.975 |
| amino | NC1CC(=O)N(C(=O)O)C1 | NC1CC(=[OH+])N(C(=O)O)C1 | 9.050 |
| nitro | O=C(O)N1CC([N+](=O)[O-])CC1=O | O=C(O)N1CC([N+](=O)[O-])CC1=[OH+] | 8.638 |
| benzyl | O=C(O)N1CC(Cc2ccccc2)CC1=O | O=C(O)N1CC(Cc2ccccc2)CC1=[OH+] | 9.074 |
| mercapto | O=C(O)N1CC(S)CC1=O | O=C(O)N1CC(S)CC1=[OH+] | 8.882 |
| acetyl | CC(=O)C1CC(=O)N(C(=O)O)C1 | CC(=O)C1CC(=[OH+])N(C(=O)O)C1 | 9.001 |
| formyl | O=CC1CC(=O)N(C(=O)O)C1 | O=CC1CC(=[OH+])N(C(=O)O)C1 | 8.892 |
| methyl | CC1CC(=O)N(C(=O)O)C1 | CC1CC(=[OH+])N(C(=O)O)C1 | 8.785 |
| ethynyl | C#CC1CC(=O)N(C(=O)O)C1 | C#CC1CC(=[OH+])N(C(=O)O)C1 | 8.897 |
| acetoxy | CC(=O)OC1CC(=O)N(C(=O)O)C1 | CC(=O)OC1CC(=[OH+])N(C(=O)O)C1 | 8.911 |
| methylthio | CSC1CC(=O)N(C(=O)O)C1 | CSC1CC(=[OH+])N(C(=O)O)C1 | 8.987 |
| fluoro | O=C(O)N1CC(F)CC1=O | O=C(O)N1CC(F)CC1=[OH+] | 8.772 |
| isopropyl | CC(C)C1CC(=O)N(C(=O)O)C1 | CC(C)C1CC(=[OH+])N(C(=O)O)C1 | 9.046 |
| methoxycarbonyl | COC(=O)C1CC(=O)N(C(=O)O)C1 | COC(=O)C1CC(=[OH+])N(C(=O)O)C1 | 8.996 |
| dimethylamino | CN(C)C1CC(=O)N(C(=O)O)C1 | CN(C)C1CC(=[OH+])N(C(=O)O)C1 | 9.004 |
| cyclopropyl | O=C(O)N1CC(C2CC2)CC1=O | O=C(O)N1CC(C2CC2)CC1=[OH+] | 9.038 |
| trifluoromethyl | O=C(O)N1CC(C(F)(F)F)CC1=O | O=C(O)N1CC(C(F)(F)F)CC1=[OH+] | 8.745 |
| hydroxymethyl | O=C(O)N1CC(CO)CC1=O | O=C(O)N1CC(CO)CC1=[OH+] | 9.196 |
| hydroxy | O=C(O)N1CC(O)CC1=O | O=C(O)N1CC(O)CC1=[OH+] | 8.944 |
| H | O=C(O)N1CCCC1=O | O=C(O)N1CCCC1=[OH+] | 8.946 |
| phenyl | O=C(O)N1CC(c2ccccc2)CC1=O | O=C(O)N1CC(c2ccccc2)CC1=[OH+] | 9.032 |
| tert-butyl | CC(C)(C)C1CC(=O)N(C(=O)O)C1 | CC(C)(C)C1CC(=[OH+])N(C(=O)O)C1 | 9.078 |
| acetamido | CC(=O)NC1CC(=O)N(C(=O)O)C1 | CC(=O)NC1CC(=[OH+])N(C(=O)O)C1 | 9.099 |
| ethyl | CCC1CC(=O)N(C(=O)O)C1 | CCC1CC(=[OH+])N(C(=O)O)C1 | 9.024 |
| bromo | O=C(O)N1CC(Br)CC1=O | O=C(O)N1CC(Br)CC1=[OH+] | 8.801 |
| methylsulfonyl | CS(=O)(=O)C1CC(=O)N(C(=O)O)C1 | CS(=O)(=O)C1CC(=[OH+])N(C(=O)O)C1 | 8.894 |
| carboxy | O=C(O)C1CC(=O)N(C(=O)O)C1 | O=C(O)C1CC(=[OH+])N(C(=O)O)C1 | 8.907 |
| carbamoyl | NC(=O)C1CC(=O)N(C(=O)O)C1 | NC(=O)C1CC(=[OH+])N(C(=O)O)C1 | 9.078 |
| methoxy | COC1CC(=O)N(C(=O)O)C1 | COC1CC(=[OH+])N(C(=O)O)C1 | 8.996 |
| chloro | O=C(O)N1CC(Cl)CC1=O | O=C(O)N1CC(Cl)CC1=[OH+] | 8.789 |
| cyano | N#CC1CC(=O)N(C(=O)O)C1 | N#CC1CC(=[OH+])N(C(=O)O)C1 | 8.592 |